A relaxed molecule: calculated positions (Å); atoms in the order of the SMILES, hydrogens last

O=[N+]([O-])N1CCC(F)CC1:

Positions:
O1 -2.46 -0.39 1.31
N2 -1.65 0.52 1.22
O3 -1.33 1.28 2.13
N4 -1.08 0.75 -0.02
C5 -1.07 -0.43 -0.90
C6 0.00 -1.42 -0.46
C7 1.36 -0.75 -0.36
F8 1.75 -0.38 -1.65
C9 1.32 0.51 0.49
C10 0.21 1.44 0.02
H11 -2.05 -0.87 -0.91
H12 -0.84 -0.05 -1.89
H13 0.06 -2.25 -1.16
H14 -0.26 -1.83 0.52
H15 2.11 -1.44 0.01
H16 2.28 1.01 0.44
H17 1.15 0.23 1.53
H18 0.12 2.31 0.66
H19 0.40 1.77 -1.00

Bonds of each atom but hydrogen, with their lengths:
O1: N2 1.22
N2: O1 1.22, O3 1.23, N4 1.38
O3: N2 1.23
N4: N2 1.38, C5 1.47, C10 1.46
C5: N4 1.47, C6 1.52, H11 1.07, H12 1.09
C6: C5 1.52, C7 1.52, H13 1.09, H14 1.09
C7: C6 1.52, F8 1.40, C9 1.52, H15 1.08
F8: C7 1.40
C9: C7 1.52, C10 1.52, H16 1.08, H17 1.09
C10: N4 1.46, C9 1.52, H18 1.08, H19 1.09

Angles: O1–N2–O3 125°, O1–N2–N4 118°, O3–N2–N4 117°, N2–N4–C5 114°, N2–N4–C10 115°, C5–N4–C10 113°, N4–C5–C6 111°, C5–C6–C7 111°, C6–C7–F8 108°, C6–C7–C9 112°, F8–C7–C9 108°, C7–C9–C10 111°, N4–C10–C9 111°